# Computed isomers of C14H17N5S (isolated molecules, 298.15 K, from a machine-learned potential, ±1.3 kJ/mol)

isomer	enthalpy above the lowest of these (kJ/mol)
C(=N\[C@@H]1CCCCCCS1)/c1cnnc2nccnc12	0.0
C(=N/[C@@H]1CCCCCCS1)/c1cnnc2nccnc12	21.1